**Calculated vibrations of C1CCN[C@]23CCC[C@H]2OC[C@@H]3CC1, C12H21NO (isolated molecules, harmonic)**

Frequencies (harmonic, cm-1): 32, 127, 132, 188, 199, 245, 260, 279, 331, 335, 354, 404, 421, 451, 461, 491, 566, 586, 608, 639, 714, 773, 786, 821, 856, 872, 875, 896, 928, 940, 952, 972, 991, 996, 1021, 1042, 1051, 1064, 1078, 1089, 1112, 1124, 1141, 1154, 1185, 1190, 1202, 1211, 1231, 1254, 1262, 1277, 1291, 1294, 1305, 1315, 1320, 1338, 1352, 1360, 1369, 1373, 1384, 1390, 1400, 1403, 1407, 1413, 1473, 1480, 1488, 1491, 1492, 1499, 1508, 1514, 1517, 1520, 2962, 2977, 2986, 3008, 3015, 3021, 3028, 3037, 3044, 3045, 3056, 3058, 3062, 3068, 3080, 3081, 3100, 3110, 3112, 3119, 3538
Zero-point energy: 846 kJ/mol
Entropy at 298.15 K (vibrations below 60 cm^-1 counted as 60): 442.9 J/(mol K)
Rotational constants (GHz): 1.153, 0.601, 0.476